**Acidities (calculated, isolated molecules, 298.15 K, ±0.5 kcal/mol)**

**CN(C)c1nc(S(C)(=O)=O)c[nH]1**

ion formed,atom,deprotonation enthalpy (kcal/mol)
CN(C)c1nc(S(C)(=O)=O)c[n-]1,N,330.0
[CH2-]S(=O)(=O)c1c[nH]c(N(C)C)n1,C,371.0

**CC(=O)NC1CC(OC(C)=O)C(=O)O1**

ion formed,atom,deprotonation enthalpy (kcal/mol)
CC(=O)[N-]C1CC(OC(C)=O)C(=O)O1,N,342.4
[CH2-]C(=O)OC1CC(NC(C)=O)OC1=O,C,349.9
CC(=O)NC1C[C-](OC(C)=O)C(=O)O1,C,357.7
[CH2-]C(=O)NC1CC(OC(C)=O)C(=O)O1,C,362.2

**CC(=O)NCC(=O)C=CCC(C)C**

ion formed,atom,deprotonation enthalpy (kcal/mol)
CC(=O)N[CH-]C(=O)C=CCC(C)C,C,348.6
CC(=O)[N-]CC(=O)C=CCC(C)C,N,350.6
[CH2-]C(=O)NCC(=O)C=CCC(C)C,C,371.9

**C=NC(C)=O**

ion formed,atom,deprotonation enthalpy (kcal/mol)
C=NC([CH2-])=O,C,362.4

**NC(=O)c1nc(F)co1**

ion formed,atom,deprotonation enthalpy (kcal/mol)
[NH-]C(=O)c1nc(F)co1,N,351.0